**Computed deprotonation enthalpies (gas phase, 298.15 K, machine-learned potential, ±0.02 eV)**

CC#CCC(Br)CN:

ion formed	atom	deprotonation enthalpy (eV)
CC#CCC(Br)C[NH-]	N	16.573

CC#CCC(CN)C(C)(C)C:

ion formed	atom	deprotonation enthalpy (eV)
CC#CCC(C[NH-])C(C)(C)C	N	16.925

CC#CCC(CN)C(C)C:

ion formed	atom	deprotonation enthalpy (eV)
CC#CCC(C[NH-])C(C)C	N	17.019

CC(=O)C(C)CN:

ion formed	atom	deprotonation enthalpy (eV)
[CH2-]C(=O)C(C)CN	C	15.748
CC(=O)[C-](C)CN	C	15.945
CC(=O)C(C)C[NH-]	N	16.745

CC(=O)C(CN)Cc1ccccc1:

ion formed	atom	deprotonation enthalpy (eV)
[CH2-]C(=O)C(CN)Cc1ccccc1	C	15.542
CC(=O)[C-](CN)Cc1ccccc1	C	15.600
CC(=O)C(C[NH-])Cc1ccccc1	N	16.610

CC(=O)CCC(Br)CN:

ion formed	atom	deprotonation enthalpy (eV)
CC(=O)[CH-]CC(Br)CN	C	15.192
[CH2-]C(=O)CCC(Br)CN	C	15.502

CC(=O)CCC(CN)C1CO1:

ion formed	atom	deprotonation enthalpy (eV)
CC(=O)[CH-]CC(CN)C1CO1	C	15.455
[CH2-]C(=O)CCC(CN)C1CO1	C	15.666
CC(=O)CCC(C[NH-])C1CO1	N	16.688

CC(=O)NC(C)CN:

ion formed	atom	deprotonation enthalpy (eV)
CC(=O)[N-]C(C)CN	N	15.448
[CH2-]C(=O)NC(C)CN	C	16.205
CC(=O)NC(C)C[NH-]	N	16.477